Deprotonation enthalpies (computed, gas phase, 298.15 K, from a machine-learned potential, ±0.5 kcal/mol)

**C#Cc1cc(C(=O)OC)[nH]n1**

ion formed,atom,deprotonation enthalpy (kcal/mol)
C#Cc1cc(C(=O)OC)[n-]n1,N,337.6
[C-]#Cc1cc(C(=O)OC)[nH]n1,C,369.7

**C#Cc1cc(C(=O)OC)n[nH]1**

ion formed,atom,deprotonation enthalpy (kcal/mol)
C#Cc1cc(C(=O)OC)n[n-]1,N,336.0
[C-]#Cc1cc(C(=O)OC)n[nH]1,C,359.7

**C#Cc1cc(C(C)(C)C)[nH]n1**

ion formed,atom,deprotonation enthalpy (kcal/mol)
C#Cc1cc(C(C)(C)C)[n-]n1,N,344.2
[C-]#Cc1cc(C(C)(C)C)[nH]n1,C,375.4

**C#Cc1cc(C(C)=O)n[nH]1**

ion formed,atom,deprotonation enthalpy (kcal/mol)
C#Cc1cc(C(C)=O)n[n-]1,N,334.5
[C-]#Cc1cc(C(C)=O)n[nH]1,C,359.0
C#Cc1cc(C([CH2-])=O)n[nH]1,C,364.2

**C#Cc1cc(C(N)=O)[nH]n1**

ion formed,atom,deprotonation enthalpy (kcal/mol)
C#Cc1cc(C(N)=O)[n-]n1,N,333.1
C#Cc1cc(C([NH-])=O)[nH]n1,N,343.9
[C-]#Cc1cc(C(N)=O)[nH]n1,C,369.0

**C#Cc1cc(C(N)=O)n[nH]1**

ion formed,atom,deprotonation enthalpy (kcal/mol)
C#Cc1cc(C(N)=O)n[n-]1,N,334.6
[C-]#Cc1cc(C(N)=O)n[nH]1,C,359.5
C#Cc1cc(C([NH-])=O)n[nH]1,N,359.9

**C#Cc1cc(C2CC2)[nH]n1**

ion formed,atom,deprotonation enthalpy (kcal/mol)
C#Cc1cc(C2CC2)[n-]n1,N,345.0
[C-]#Cc1cc(C2CC2)[nH]n1,C,375.3

**C#Cc1cc(C=C)n[nH]1**

ion formed,atom,deprotonation enthalpy (kcal/mol)
C#Cc1cc(C=C)n[n-]1,N,342.2
[C-]#Cc1cc(C=C)n[nH]1,C,362.6